Distorted molecules: calculated positions (Å) and forces (eV/Å, ±0.009); atoms in the order of the SMILES, hydrogens last

## Oc1cc(-c2ccco2)ccn1

Energy above the relaxed shape: 11.81 eV

19
positions, forces
O -1.44 -3.14 -1.52 -1.84 12.43 -3.90
C -0.39 -2.44 -0.76 -14.69 6.97 -10.08
C -0.95 -1.06 -0.87 15.57 -3.43 10.66
C 0.13 -0.34 -0.15 -3.21 2.63 2.01
C -0.14 1.37 0.08 13.16 -18.12 8.36
C 0.74 2.05 0.77 -2.85 3.48 -2.18
C 0.15 3.23 0.23 6.64 10.73 7.30
C -0.90 3.12 -0.48 -1.87 3.12 -2.20
O -0.88 1.85 -0.61 -14.81 0.76 -12.03
C 1.14 -1.05 0.92 -7.59 -0.82 -7.46
C 1.01 -2.35 0.96 0.56 -4.20 -4.03
N 0.27 -3.14 -0.17 10.18 -4.85 10.69
H -1.23 -3.88 -1.28 2.78 -13.48 3.50
H -1.55 -0.66 -1.41 -7.53 4.22 -6.67
H 1.55 1.90 1.36 1.97 -0.55 1.52
H 0.48 4.35 0.68 -0.78 -2.97 -1.47
H -1.62 3.69 -1.03 0.15 0.18 0.10
H 1.71 -0.67 1.57 4.23 3.97 4.56
H 1.77 -3.02 1.28 -0.08 -0.10 1.30

## CC(=O)O/C=C/C=C\C=C\c1ccc(C)cc1

Energy above the relaxed shape: 3.14 eV

33
positions, forces
C -0.72 0.86 6.75 -0.02 -2.19 1.20
C 0.18 1.73 5.89 -6.03 -7.08 -0.66
O 0.69 2.65 6.25 5.11 7.66 2.66
O 0.05 1.31 4.64 0.88 -0.81 -2.57
C 0.86 1.90 3.66 -0.51 1.68 3.10
C 0.79 1.55 2.42 -0.01 -0.81 -2.10
C 1.56 2.25 1.40 1.44 1.84 2.73
C 1.66 1.97 0.13 -2.64 -3.60 -2.10
C 0.89 0.85 -0.52 2.29 2.48 -3.58
C 0.88 0.59 -1.91 4.94 6.61 6.23
C 0.29 -0.37 -2.57 -2.71 -5.28 -5.40
C 0.56 -0.42 -3.99 -4.97 -4.77 2.50
C -0.16 -1.40 -4.78 0.32 0.57 1.07
C -1.00 -2.32 -4.22 -0.79 0.07 2.49
C -1.73 -3.37 -4.97 -1.26 -1.40 3.08
C -1.20 -2.22 -2.78 -3.10 -4.84 -1.89
C -0.61 -1.38 -1.99 3.05 4.07 -0.84
H -0.63 1.17 7.83 -0.10 -0.30 -1.29
H -1.81 0.91 6.45 1.24 0.07 0.11
H -0.40 -0.28 6.69 -0.65 2.37 0.02
H 1.37 2.78 4.05 0.18 -0.33 -0.23
H 0.14 0.69 2.21 0.20 0.23 -0.39
H 2.24 3.12 1.76 -1.36 -1.42 -0.26
H 2.22 2.50 -0.54 1.43 1.41 -1.16
H 0.30 0.28 0.06 -2.08 -2.02 2.27
H 1.62 1.27 -2.43 -1.07 -0.83 0.14
H 1.15 0.14 -4.52 3.10 3.35 -1.84
H -0.15 -1.46 -5.85 0.73 0.40 -0.62
H -1.59 -3.25 -5.95 0.78 0.25 -3.73
H -2.85 -3.35 -4.86 0.96 0.14 0.39
H -1.40 -4.41 -4.68 -0.28 1.09 -0.24
H -1.93 -3.01 -2.28 1.41 1.57 -1.15
H -0.77 -1.30 -0.98 -0.49 -0.15 2.05

## N#C[C@H](Br)CCBr

Energy above the relaxed shape: 0.23 eV

12
positions, forces
N 2.11 -0.52 -2.48 1.27 -0.90 -2.20
C 1.60 -0.12 -1.55 -1.72 1.07 2.66
C 0.84 0.34 -0.36 1.65 -1.55 -0.58
Br 2.08 0.28 1.15 -0.02 0.03 0.12
C -0.35 -0.53 -0.13 -1.89 1.95 0.66
C -1.24 -0.03 1.06 2.38 1.05 -1.19
Br -1.87 1.79 0.72 0.11 -0.26 0.10
H 0.61 1.36 -0.48 -0.53 1.33 -0.10
H -0.98 -0.48 -1.03 0.17 -0.22 0.11
H -0.09 -1.53 0.07 0.48 -1.30 0.12
H -0.68 0.00 1.99 -0.06 0.03 0.01
H -2.09 -0.61 1.13 -1.86 -1.26 0.28

## C=C(C=O)/C=C\C1CC1

Energy above the relaxed shape: 4.30 eV

19
positions, forces
C 0.23 0.02 -1.80 11.73 4.04 -6.01
C 0.58 1.02 -1.11 4.22 3.90 -0.44
C 1.84 1.80 -1.59 -3.36 6.05 9.69
O 2.20 2.85 -0.85 -1.32 -4.82 -4.02
C -0.02 1.52 0.02 -4.03 -2.26 5.42
C -0.80 0.72 0.91 -0.90 1.70 -1.09
C -1.18 -0.78 0.68 -4.77 6.46 1.92
C -0.15 -1.63 0.59 3.70 -6.49 0.25
C -0.94 -1.62 1.98 1.33 1.36 -3.01
H 0.88 -0.14 -2.79 -1.25 0.11 2.19
H -0.48 -0.48 -1.84 -11.53 -7.92 0.43
H 2.38 1.46 -2.31 3.32 -1.90 -4.69
H 0.05 2.47 0.45 0.78 1.35 -0.43
H -1.38 1.33 1.77 1.55 -1.70 -1.93
H -2.17 -0.88 0.11 1.69 -0.18 0.97
H -0.24 -2.56 0.00 -0.11 0.65 0.40
H 0.90 -1.39 0.67 -0.03 0.66 -0.02
H -0.36 -1.18 2.77 -0.19 0.32 0.14
H -1.63 -2.35 2.20 -0.83 -1.34 0.23

## O=[N+]([O-])O[C@H]1CCC[C@@H]1O

Energy above the relaxed shape: 0.15 eV

19
positions, forces
O 1.44 0.23 3.44 0.00 0.00 -0.01
N 1.19 -0.33 2.41 0.02 0.01 0.03
O 1.81 -1.22 1.87 -0.01 0.00 -0.01
O 0.05 0.14 1.78 -0.01 -0.01 -0.01
C -0.25 -0.53 0.53 0.02 0.00 -0.01
C -1.58 0.07 0.07 -0.03 -0.01 0.01
C -1.17 1.17 -0.91 0.04 0.06 0.04
C -0.01 0.53 -1.66 1.22 2.42 2.21
C 0.79 -0.18 -0.57 0.03 0.04 0.04
O 1.43 -1.31 -1.10 -0.03 0.02 -0.02
H -0.29 -1.60 0.72 0.00 0.00 0.00
H -2.18 0.40 0.91 0.00 0.00 -0.01
H -2.13 -0.71 -0.47 0.01 0.01 0.01
H -1.98 1.48 -1.56 0.00 -0.01 0.00
H -0.83 2.05 -0.36 -0.02 -0.01 -0.01
H -0.35 -0.17 -2.29 -1.27 -2.56 -2.33
H 0.60 1.23 -2.22 0.03 0.05 0.04
H 1.52 0.51 -0.13 0.01 0.00 0.02
H 1.97 -1.70 -0.41 0.00 0.00 0.01

## CC/C=C\C=C\S(C)(=O)=O

Energy above the relaxed shape: 1.38 eV

22
positions, forces
C -1.66 0.94 -3.26 -2.87 -2.32 3.11
C -1.94 0.71 -1.68 -1.06 1.41 -0.89
C -1.71 -0.67 -1.20 -2.38 -2.42 -3.34
C -0.78 -1.22 -0.46 1.48 -1.15 1.61
C 0.21 -0.44 0.26 -0.34 -0.33 -0.40
C 1.14 -0.99 1.04 0.19 5.84 -0.79
S 2.35 0.13 1.73 -0.21 -2.60 1.76
C 2.01 0.02 3.47 -3.26 3.52 -0.75
O 2.18 1.47 1.31 -0.74 1.33 -0.73
O 3.62 -0.48 1.61 1.01 -0.46 -0.64
H -1.85 1.95 -3.46 -0.87 1.53 -0.60
H -2.31 0.20 -3.77 0.89 0.90 -0.14
H -0.65 0.82 -3.36 2.67 -0.91 -0.83
H -1.32 1.44 -1.15 -0.31 -0.08 0.12
H -3.05 0.94 -1.50 1.42 -0.03 -0.12
H -2.35 -1.49 -1.77 0.95 1.86 1.16
H -0.72 -2.34 -0.34 -0.19 1.35 -0.15
H 0.22 0.63 0.13 0.00 0.23 -0.04
H 1.19 -1.95 1.21 0.66 -4.74 1.04
H 2.74 0.70 3.91 -0.09 -0.32 0.29
H 0.89 0.45 3.63 2.60 -0.82 -0.23
H 2.01 -0.96 3.80 0.44 -1.81 0.58